## Bond dissociation enthalpy by substituent (computed, isolated molecules, 298.15 K, from a machine-learned potential, ±0.02 eV)

| substituent | molecule | product | bond dissociation enthalpy (eV) |
| --- | --- | --- | --- |
| nitro | COC(C[N+](=O)[O-])(OC)C(C)C | [CH3] + COC([O])(C[N+](=O)[O-])C(C)C | 3.596 |
| acetoxy | COC(COC(C)=O)(OC)C(C)C | [CH3] + COC([O])(COC(C)=O)C(C)C | 3.504 |
| H | COC(C)(OC)C(C)C | [CH3] + COC(C)([O])C(C)C | 3.590 |
| isopropyl | COC(CC(C)C)(OC)C(C)C | [CH3] + COC([O])(CC(C)C)C(C)C | 3.474 |
| carboxy | COC(CC(=O)O)(OC)C(C)C | [CH3] + COC([O])(CC(=O)O)C(C)C | 3.578 |
| phenoxy | COC(COc1ccccc1)(OC)C(C)C | [CH3] + COC([O])(COc1ccccc1)C(C)C | 3.543 |
| 2-furyl | COC(Cc1ccco1)(OC)C(C)C | [CH3] + COC([O])(Cc1ccco1)C(C)C | 3.520 |
| acetamido | COC(CNC(C)=O)(OC)C(C)C | [CH3] + COC([O])(CNC(C)=O)C(C)C | 3.511 |